Geometry (computed, gas phase, Å, at the energy minimum):

**NNc1cccc(C(=O)Cc2n[nH]cc2CCO)c1, C13H16N4O2**

Rotational constants (GHz): 0.485, 0.311, 0.253

35
NNc1cccc(C(=O)Cc2n[nH]cc2CCO)c1
C -0.000 3.500 -0.177
C 0.630 0.411 1.869
O 2.771 -0.886 -1.980
N -3.710 0.521 -0.967
H -1.833 0.225 0.712
O 1.699 0.666 2.389
C -1.934 2.061 -0.386
H 1.824 -0.906 -2.140
N -1.217 -2.188 0.330
C -0.013 -0.953 2.080
H -2.948 -0.135 -1.111
C -1.259 3.246 -0.703
C 0.614 2.581 0.667
H 4.028 -0.552 -0.446
H -1.030 -0.841 2.453
H 2.449 0.207 -0.247
H 0.581 -1.456 2.842
C 2.959 -0.697 -0.587
C -1.324 1.143 0.466
C 0.452 -2.919 -0.985
N -0.882 -2.884 -0.770
C -0.052 1.400 0.985
H -1.728 3.966 -1.362
C 2.495 -1.905 0.224
H 0.882 -3.455 -1.813
H 3.085 -2.770 -0.080
H 0.507 4.419 -0.435
N -3.213 1.840 -0.899
C -0.054 -1.766 0.823
H -3.382 2.317 -1.769
H 2.701 -1.715 1.279
H 1.596 2.759 1.079
H -4.133 0.295 -0.077
H -1.603 -3.336 -1.300
C 1.040 -2.195 0.033

**Nc1c(S(N)(=O)=O)ccc2cnccc12, C9H9N3O2S**

Rotational constants (GHz): 1.411, 0.350, 0.298

24
Nc1c(S(N)(=O)=O)ccc2cnccc12
S 2.392 0.118 -1.748
C -1.344 0.953 1.820
C -1.669 -0.695 0.089
H -3.553 -1.729 0.279
C -2.566 0.597 2.328
C -1.251 -1.402 -1.062
H 1.813 2.053 -0.058
H 0.328 -1.648 -2.486
C -0.032 -1.124 -1.613
H -2.952 1.079 3.215
H -1.896 -2.157 -1.489
O 2.512 -0.728 -2.884
N -3.363 -0.358 1.784
C 0.796 -0.128 -1.048
O 2.622 1.528 -1.835
C -0.853 0.306 0.661
C -2.915 -0.965 0.711
H 3.410 -1.436 -0.525
H -0.777 1.717 2.330
H 0.785 2.200 1.258
C 0.408 0.613 0.060
N 3.464 -0.433 -0.641
H 3.403 0.069 0.236
N 1.237 1.570 0.619

**CS[C@@H]1CCC(=O)[C@@H](C(F)(F)F)C1, C8H11F3OS**

Rotational constants (GHz): 1.033, 0.525, 0.405

24
CS[C@@H]1CCC(=O)[C@@H](C(F)(F)F)C1
H 0.442 -0.701 1.686
H -3.834 -0.317 -1.268
H -3.509 -0.380 0.471
H 0.624 1.846 1.756
C 0.934 -0.700 -0.414
C -0.846 0.703 0.712
S -1.893 0.914 -0.760
F 2.481 -2.140 -1.461
C 1.188 1.821 -0.321
C -3.057 -0.439 -0.518
O 3.086 0.365 -0.229
H 0.392 -0.616 -1.360
H -2.586 -1.409 -0.656
H -0.768 -1.465 0.671
H 0.709 1.954 -1.295
C 1.889 0.484 -0.324
F 0.739 -3.028 -0.566
H -0.417 2.821 0.728
H -1.511 0.738 1.577
H 1.937 2.599 -0.194
C 0.127 1.879 0.783
C -0.085 -0.620 0.731
C 1.639 -2.035 -0.435
F 2.318 -2.276 0.687

**C[C@@H]1C[C@@]2(S(N)(=O)=O)C[C@H](C)N[C@@]2(C(F)F)C[C@@H]1N, C11H21F2N3O2S**

Rotational constants (GHz): 0.446, 0.342, 0.314

40
C[C@@H]1C[C@@]2(S(N)(=O)=O)C[C@H](C)N[C@@]2(C(F)F)C[C@@H]1N
H 3.027 0.027 -2.898
N -0.064 0.101 3.037
H -0.156 -0.533 3.819
F 0.878 2.693 1.618
S 2.119 -0.740 -1.063
H 1.103 -1.537 1.276
H -0.056 -0.981 -2.500
C 1.341 1.629 0.890
C -1.096 0.964 0.995
C 0.434 -0.435 -0.450
H 0.297 -2.514 0.060
H -1.946 0.786 0.335
H 1.832 0.940 1.566
C 0.258 -1.560 0.587
H -0.462 2.667 -0.915
O 2.115 -2.010 -1.724
H -0.208 -2.621 3.052
C -1.086 -2.618 2.405
H -1.448 0.731 -4.054
C -0.535 -0.502 -1.649
C 0.175 0.997 0.110
H -2.135 -0.051 2.546
H -1.235 1.956 1.423
C -1.144 -0.105 2.074
O 3.022 -0.535 0.029
N -0.067 1.756 -1.114
N 2.314 0.359 -2.261
H -0.107 1.040 3.413
H 2.490 1.289 -1.902
H 0.244 1.168 -3.745
C -1.025 -1.472 1.404
C -0.784 1.331 -3.430
H -1.998 1.082 -1.700
H -1.036 2.381 -3.582
H -1.113 -3.580 1.893
F 2.265 2.158 0.045
H -1.977 -2.544 3.031
H -1.888 -1.561 0.737
C -0.944 0.949 -1.972
H -1.403 -1.104 -1.385

**C[C@@H]1C[C@]2(S(N)(=O)=O)C[C@@H](C)[C@@H](N)C[C@@]2(C(F)F)N1, C11H21F2N3O2S**

Rotational constants (GHz): 0.479, 0.379, 0.280

40
C[C@@H]1C[C@]2(S(N)(=O)=O)C[C@@H](C)[C@@H](N)C[C@@]2(C(F)F)N1
H 0.986 -2.080 0.358
H -2.251 0.000 3.549
C 0.894 0.745 -2.426
O 2.787 1.345 0.900
O 0.602 1.553 2.013
H -0.821 -2.287 1.595
H 1.861 0.029 -4.207
H 0.297 0.781 -4.499
C -0.643 0.099 -0.693
H 0.208 2.691 -0.633
H 1.688 -1.150 -1.710
H -2.626 0.660 -0.062
H -1.352 1.599 0.669
C -0.423 -1.295 1.824
N -0.447 0.990 -1.831
C 0.839 -1.151 0.912
C 0.778 -0.023 -0.116
H -1.190 0.901 -2.511
C 0.015 -1.361 3.284
N 1.066 2.788 -0.094
C -1.663 -0.320 1.612
H -1.274 1.163 2.947
C -1.624 0.593 0.360
H 2.658 0.230 -1.210
S 1.364 1.456 0.808
C 1.642 -0.114 -1.384
H -0.810 -1.629 3.942
C 0.849 0.134 -3.816
N -2.039 0.540 2.723
H -2.512 -0.995 1.482
C -1.214 -1.265 -1.145
H 0.379 -0.846 -3.804
H -1.537 -1.899 -0.326
H 1.728 -1.028 1.531
H 0.784 -2.126 3.398
H 0.429 -0.409 3.610
F -0.370 -1.999 -1.918
F -2.306 -1.010 -1.922
H 1.857 2.977 -0.694
H 1.392 1.713 -2.517

**CCO[C@@H]1C[C@@H](C(=O)OC(=O)O)CO[C@@]1(Cc1ncno1)C(N)=O, C13H17N3O8**

Rotational constants (GHz): 0.443, 0.138, 0.117

41
CCO[C@@H]1C[C@@H](C(=O)OC(=O)O)CO[C@@]1(Cc1ncno1)C(N)=O
O -0.659 1.482 0.551
H -0.818 0.566 -1.294
C 1.433 -0.724 -1.599
H -1.947 2.401 -0.761
H -0.255 3.506 -4.330
C 1.367 2.160 -2.045
O -0.528 -3.554 1.600
O 2.233 2.054 -3.058
H 3.194 -1.215 -0.672
C -0.312 -1.207 1.605
O 0.694 -0.836 -2.558
C 1.108 0.236 -0.439
C -1.906 2.117 0.293
C 1.773 1.589 -0.736
N 1.616 2.633 -4.172
H 2.852 1.452 -0.727
C 1.178 -1.375 1.328
C -0.918 -2.422 2.237
H 1.737 -1.546 2.246
C -1.997 3.331 1.183
H -1.192 4.026 0.952
H 2.937 -1.932 -2.240
H -0.466 -0.380 2.297
C 0.466 3.014 -3.701
O -1.680 -2.400 3.176
C -0.969 -4.855 1.938
H -1.988 -4.026 3.286
H -1.921 3.045 2.231
H -2.087 -0.745 0.442
H 1.485 2.271 0.060
O -0.544 -5.756 1.301
H -0.892 -1.716 -0.421
H -2.949 3.838 1.030
C -0.412 0.382 -0.298
O -1.817 -4.930 2.936
H 1.336 -2.222 0.656
H -2.730 1.426 0.501
C -1.019 -0.891 0.282
N 0.257 2.747 -2.371
N 2.618 -1.359 -1.480
O 1.724 -0.185 0.772